**Computed heats of reaction (gas phase, 298.15 K, machine-learned potential, ±2 kJ/mol)**

| reaction | ΔH (kJ/mol) |
| --- | --- |
| CCS(=O)(=O)O + ClCl = O=S(=O)(O)CCCl + Cl | -111 |
| CCS(=O)(=O)O + ClCl = CC(Cl)S(=O)(=O)O + Cl | -108 |